Conformers (calculated, isolated molecules, atoms numbered as in the SMILES, hydrogens last, ±0.4 kJ/mol)

CCO[C@@H]1C[C@]1(S[C@@H](c1nnon1)N(C)C)C(C)(C)C:

conformer	shape	ΔE (kJ/mol)
1	C1-C2-O3-C4 -180°; C2-O3-C4-C5 -80°; C5-C6-S7-C8 128°; C6-S7-C8-C9 105°; S7-C8-C9-N10 -156°	0.0
2	C1-C2-O3-C4 -172°; C2-O3-C4-C5 -179°; C5-C6-S7-C8 -65°; C6-S7-C8-C9 79°; S7-C8-C9-N10 56°	1.9
3	C1-C2-O3-C4 -173°; C2-O3-C4-C5 178°; C5-C6-S7-C8 -61°; C6-S7-C8-C9 114°; S7-C8-C9-N10 57°	3.2
4	C1-C2-O3-C4 -173°; C2-O3-C4-C5 180°; C5-C6-S7-C8 -60°; C6-S7-C8-C9 81°; S7-C8-C9-N10 -147°	3.8
5	C1-C2-O3-C4 71°; C2-O3-C4-C5 -96°; C5-C6-S7-C8 127°; C6-S7-C8-C9 109°; S7-C8-C9-N10 49°	6.4

CCO[C@@H]1C[C@]1(S[C@H](c1nnon1)N(C)C)C(C)(C)C:

conformer	shape	ΔE (kJ/mol)
1	C1-C2-O3-C4 -179°; C2-O3-C4-C5 -80°; C5-C6-S7-C8 -56°; C6-S7-C8-C9 -140°; S7-C8-C9-N10 -51°	0.0
2	C1-C2-O3-C4 -178°; C2-O3-C4-C5 -81°; C5-C6-S7-C8 133°; C6-S7-C8-C9 -131°; S7-C8-C9-N10 81°	4.0
3	C1-C2-O3-C4 -174°; C2-O3-C4-C5 178°; C5-C6-S7-C8 -54°; C6-S7-C8-C9 -138°; S7-C8-C9-N10 126°	5.1
4	C1-C2-O3-C4 -177°; C2-O3-C4-C5 -82°; C5-C6-S7-C8 121°; C6-S7-C8-C9 -89°; S7-C8-C9-N10 147°	6.9
5	C1-C2-O3-C4 72°; C2-O3-C4-C5 -97°; C5-C6-S7-C8 -56°; C6-S7-C8-C9 -140°; S7-C8-C9-N10 119°	8.5

C[S@@](=O)C1=C[C@H]1CCO:

conformer	shape	ΔE (kJ/mol)
1	C1-S2-C4-C5 149°; C5-C6-C7-C8 153°; C6-C7-C8-O9 -51°; C7-C8-O9-H19 -44°; hydrogen bond O9-H···O3 1.92 Å	0.0
2	C1-S2-C4-C5 71°; C5-C6-C7-C8 113°; C6-C7-C8-O9 55°; C7-C8-O9-H19 -93°; hydrogen bond O9-H···O3 1.97 Å	11.1
3	C1-S2-C4-C5 110°; C5-C6-C7-C8 26°; C6-C7-C8-O9 62°; C7-C8-O9-H19 29°; hydrogen bond O9-H···O3 2.06 Å	14.9
4	C1-S2-C4-C5 -133°; C5-C6-C7-C8 154°; C6-C7-C8-O9 -72°; C7-C8-O9-H19 -76°	19.4